## Tautomers (calculated, isolated molecules, 298.15 K, ±0.6 kcal/mol)

tautomer A: tautomer B; ΔH (A to B) (kcal/mol); ΔG (A to B) (kcal/mol)
- NC(=O)c1cccnc1C(F)(F)F: N=C(O)c1cccnc1C(F)(F)F; 12.3; 12.4